Calculated conformers (gas phase, atoms numbered as in the SMILES, hydrogens last, ±0.4 kJ/mol)

CO[C@H](CC=O)C[N+](=O)[O-]

conformer	shape	ΔE (kJ/mol)
1	C1-O2-C3-C4 -169°; O2-C3-C4-C5 172°; C3-C4-C5-O6 -3°; O2-C3-C7-N8 54°; C3-C7-N8-O9 77°	0.0
2	C1-O2-C3-C4 -95°; O2-C3-C4-C5 173°; C3-C4-C5-O6 4°; O2-C3-C7-N8 -62°; C3-C7-N8-O9 -35°	3.3
3	C1-O2-C3-C4 -76°; O2-C3-C4-C5 179°; C3-C4-C5-O6 -8°; O2-C3-C7-N8 62°; C3-C7-N8-O9 -109°	6.2
4	C1-O2-C3-C4 -70°; O2-C3-C4-C5 92°; C3-C4-C5-O6 9°; O2-C3-C7-N8 -172°; C3-C7-N8-O9 -100°	9.9
5	C1-O2-C3-C4 -65°; O2-C3-C4-C5 -47°; C3-C4-C5-O6 116°; O2-C3-C7-N8 -180°; C3-C7-N8-O9 -106°	11.1

CNc1nc2c(NS(=O)(=O)c3nnns3)nccc2[nH]1

conformer	shape	ΔE (kJ/mol)
1	C1-N2-C3-N4 10°; C5-C6-N7-S8 -171°; C6-N7-S8-O9 165°; N7-S8-C11-N12 49°	0.0
2	C1-N2-C3-N4 -159°; C5-C6-N7-S8 172°; C6-N7-S8-O9 60°; N7-S8-C11-N12 -50°	2.8
3	C1-N2-C3-N4 9°; C5-C6-N7-S8 -52°; C6-N7-S8-O9 -18°; N7-S8-C11-N12 -155°	3.0
4	C1-N2-C3-N4 -160°; C5-C6-N7-S8 -174°; C6-N7-S8-O9 -59°; N7-S8-C11-N12 50°	3.0
5	C1-N2-C3-N4 9°; C5-C6-N7-S8 -45°; C6-N7-S8-O9 -21°; N7-S8-C11-N12 34°	3.0